Bond dissociation enthalpies (calculated, gas phase, 298.15 K, ±2 kJ/mol)

**CC(=O)c1cccc(N(C)C)n1**

bond: radicals formed | bond dissociation enthalpy (kJ/mol)
- C-N: C[N]c1cccc(C(C)=O)n1 + [CH3] (methyl radical) | 311
- C-C: [CH3] (methyl radical) + CN(C)c1cccc([C]=O)n1 | 368
- C-H: [CH2]N(C)c1cccc(C(C)=O)n1 + [H] (hydrogen atom) | 379
- C-C: C[C]=O (acetyl radical) + CN(C)c1ccc[c]n1 | 391
- C-H: [CH2]C(=O)c1cccc(N(C)C)n1 + [H] (hydrogen atom) | 401
- C-N: CC(=O)c1ccc[c]n1 + C[N]C | 404
- C-H: CC(=O)c1cc[c]c(N(C)C)n1 + [H] (hydrogen atom) | 466
- C-H: CC(=O)c1c[c]cc(N(C)C)n1 + [H] (hydrogen atom) | 468
- C-H: CC(=O)c1[c]ccc(N(C)C)n1 + [H] (hydrogen atom) | 486

**CC(O)C(O)C(C)(C)C**

- C-C: CC(O)[CH]O + C[C](C)C (tert-butyl radical) | 343
- C-C: C[CH]O + CC(C)(C)[CH]O | 344
- C-C: C[C](C)C(O)C(C)O + [CH3] (methyl radical) | 350
- C-C: [CH3] (methyl radical) + CC(C)(C)C(O)[CH]O | 355
- C-H: CC(O)[C](O)C(C)(C)C + [H] (hydrogen atom) | 391
- C-H: C[C](O)C(O)C(C)(C)C + [H] (hydrogen atom) | 394
- C-O: C[CH]C(O)C(C)(C)C + [OH] (hydroxyl radical) | 398
- C-O: CC(O)[CH]C(C)(C)C + [OH] (hydroxyl radical) | 400
- C-H: [CH2]C(C)(C)C(O)C(C)O + [H] (hydrogen atom) | 424
- C-H: [CH2]C(O)C(O)C(C)(C)C + [H] (hydrogen atom) | 425
- O-H: CC([O])C(O)C(C)(C)C + [H] (hydrogen atom) | 437
- O-H: CC(O)C([O])C(C)(C)C + [H] (hydrogen atom) | 441

**Nc1ccc(COCc2ccc(N)cc2)cc1**

- C-O: [CH2]c1ccc(N)cc1 + Nc1ccc(C[O])cc1 | 307
- C-H: Nc1ccc([CH]OCc2ccc(N)cc2)cc1 + [H] (hydrogen atom) | 354
- N-H: [NH]c1ccc(COCc2ccc(N)cc2)cc1 + [H] (hydrogen atom) | 378
- C-C: Nc1cc[c]cc1 + [CH2]OCc1ccc(N)cc1 | 424
- C-N: [NH2] (amino radical) + Nc1ccc(COCc2cc[c]cc2)cc1 | 436
- C-H: Nc1c[c]c(COCc2ccc(N)cc2)cc1 + [H] (hydrogen atom) | 472
- C-H: Nc1[c]cc(COCc2ccc(N)cc2)cc1 + [H] (hydrogen atom) | 473

**OCCCc1cccc(C(F)(F)F)c1**

- C-C: [CH2]CO + [CH2]c1cccc(C(F)(F)F)c1 | 329
- C-C: [CH2]O + [CH2]Cc1cccc(C(F)(F)F)c1 | 368
- C-H: OCC[CH]c1cccc(C(F)(F)F)c1 + [H] (hydrogen atom) | 373
- C-H: O[CH]CCc1cccc(C(F)(F)F)c1 + [H] (hydrogen atom) | 398
- C-O: [OH] (hydroxyl radical) + [CH2]CCc1cccc(C(F)(F)F)c1 | 398
- C-H: OC[CH]Cc1cccc(C(F)(F)F)c1 + [H] (hydrogen atom) | 419
- C-C: [CH2]CCO + FC(F)(F)c1c[c]ccc1 | 438
- O-H: [O]CCCc1cccc(C(F)(F)F)c1 + [H] (hydrogen atom) | 441
- C-C: OCCCc1c[c]ccc1 + F[C](F)F | 464
- C-H: OCCCc1[c]ccc(C(F)(F)F)c1 + [H] (hydrogen atom) | 472
- C-H: OCCCc1c[c]cc(C(F)(F)F)c1 + [H] (hydrogen atom) | 473
- C-H: OCCCc1[c]c(C(F)(F)F)ccc1 + [H] (hydrogen atom) | 477
- C-H: OCCCc1cc[c]c(C(F)(F)F)c1 + [H] (hydrogen atom) | 479
- C-F: OCCCc1cccc([C](F)F)c1 + [F] (fluorine atom) | 501

**NC1CCC(=O)C(C2CC2)C1**

- C-H: NC1CCC(=O)[C](C2CC2)C1 + [H] (hydrogen atom) | 357
- C-N: [NH2] (amino radical) + O=C1CC[CH]CC1C1CC1 | 363
- C-C: NC1C[CH]C(=O)CC1 + [CH]1CC1 | 376
- C-H: N[C]1CCC(=O)C(C2CC2)C1 + [H] (hydrogen atom) | 382
- C-H: NC1C[CH]C(=O)C(C2CC2)C1 + [H] (hydrogen atom) | 387
- C-H: NC1[CH]CC(=O)C(C2CC2)C1 + [H] (hydrogen atom) | 416
- C-H: NC1[CH]C(C2CC2)C(=O)CC1 + [H] (hydrogen atom) | 417
- N-H: [NH]C1CCC(=O)C(C2CC2)C1 + [H] (hydrogen atom) | 422
- C-H: NC1CCC(=O)C([C]2CC2)C1 + [H] (hydrogen atom) | 446
- C-H: NC1CCC(=O)C(C2[CH]C2)C1 + [H] (hydrogen atom) | 455

**CN1CCC([N+](=O)[O-])CC1=O**

- C-N: CN1CC[CH]CC1=O + O=[N+][O-] | 256
- C-H: CN1[CH]CC([N+](=O)[O-])CC1=O + [H] (hydrogen atom) | 381
- C-N: [CH3] (methyl radical) + O=C1CC([N+](=O)[O-])CC[N]1 | 393
- C-H: CN1CC[C]([N+](=O)[O-])CC1=O + [H] (hydrogen atom) | 393
- C-H: [CH2]N1CCC([N+](=O)[O-])CC1=O + [H] (hydrogen atom) | 394
- C-H: CN1CCC([N+](=O)[O-])[CH]C1=O + [H] (hydrogen atom) | 403
- C-H: CN1C[CH]C([N+](=O)[O-])CC1=O + [H] (hydrogen atom) | 425